Reaction enthalpies from bond strengths (computed, isolated molecules, 298.15 K, bond dissociation enthalpies in kcal/mol, machine-learned potential, ±0.5 kcal/mol):

C=C(C)c1cncs1 + ammonia (N) -> methylamine (CN) + C=Cc1cncs1; broken C-C in C=C(C)c1cncs1 94.1, N-H in ammonia (N) 107.2; formed C-N in methylamine (CN) 84.2, C-H in C=Cc1cncs1 102.9; ΔH 201.3 - 187.1 = 14.2 kcal/mol